Bond strengths, computed (gas phase, 298.15 K, some bonds left out, from a machine-learned potential, ±2 kJ/mol)

**OC=CS**

{"bond": "S-H", "radicals_formed": "OC=C[S] + hydrogen atom ([H])", "bond_dissociation_enthalpy_kj_per_mol": 305.3}
{"bond": "O-H", "radicals_formed": "[O]C=CS + hydrogen atom ([H])", "bond_dissociation_enthalpy_kj_per_mol": 319.5}
{"bond": "C-S", "radicals_formed": "[CH]=CO + sulfanyl radical ([SH])", "bond_dissociation_enthalpy_kj_per_mol": 378.4}
{"bond": "C-H", "radicals_formed": "OC=[C]S + hydrogen atom ([H])", "bond_dissociation_enthalpy_kj_per_mol": 451.7}
{"bond": "C-H", "radicals_formed": "O[C]=CS + hydrogen atom ([H])", "bond_dissociation_enthalpy_kj_per_mol": 468.3}
{"bond": "C-O", "radicals_formed": "hydroxyl radical ([OH]) + [CH]=CS", "bond_dissociation_enthalpy_kj_per_mol": 468.7}

**ClC1CCSC1**

{"bond": "C-Cl", "radicals_formed": "chlorine atom ([Cl]) + [CH]1CCSC1", "bond_dissociation_enthalpy_kj_per_mol": 350.1}
{"bond": "C-H", "radicals_formed": "ClC1[CH]SCC1 + hydrogen atom ([H])", "bond_dissociation_enthalpy_kj_per_mol": 370.5}
{"bond": "C-H", "radicals_formed": "ClC1C[CH]SC1 + hydrogen atom ([H])", "bond_dissociation_enthalpy_kj_per_mol": 383.5}
{"bond": "C-H", "radicals_formed": "Cl[C]1CCSC1 + hydrogen atom ([H])", "bond_dissociation_enthalpy_kj_per_mol": 403.7}
{"bond": "C-H", "radicals_formed": "ClC1[CH]CSC1 + hydrogen atom ([H])", "bond_dissociation_enthalpy_kj_per_mol": 411.0}

**CC(C)CS(N)(=O)=O**

{"bond": "C-S", "radicals_formed": "[CH2]C(C)C + N[S](=O)=O", "bond_dissociation_enthalpy_kj_per_mol": 314.4}
{"bond": "N-S", "radicals_formed": "CC(C)C[S](=O)=O + amino radical ([NH2])", "bond_dissociation_enthalpy_kj_per_mol": 321.9}
{"bond": "C-C", "radicals_formed": "methyl radical ([CH3]) + C[CH]CS(N)(=O)=O", "bond_dissociation_enthalpy_kj_per_mol": 363.9}
{"bond": "C-C", "radicals_formed": "isopropyl radical (C[CH]C) + [CH2]S(N)(=O)=O", "bond_dissociation_enthalpy_kj_per_mol": 379.2}
{"bond": "C-H", "radicals_formed": "C[C](C)CS(N)(=O)=O + hydrogen atom ([H])", "bond_dissociation_enthalpy_kj_per_mol": 396.1}
{"bond": "C-H", "radicals_formed": "CC(C)[CH]S(N)(=O)=O + hydrogen atom ([H])", "bond_dissociation_enthalpy_kj_per_mol": 417.9}
{"bond": "C-H", "radicals_formed": "[CH2]C(C)CS(N)(=O)=O + hydrogen atom ([H])", "bond_dissociation_enthalpy_kj_per_mol": 427.2}
{"bond": "N-H", "radicals_formed": "CC(C)CS([NH])(=O)=O + hydrogen atom ([H])", "bond_dissociation_enthalpy_kj_per_mol": 443.1}

**CC1CNc2ocnc21**

{"bond": "N-H", "radicals_formed": "CC1C[N]c2ocnc21 + hydrogen atom ([H])", "bond_dissociation_enthalpy_kj_per_mol": 311.0}
{"bond": "C-C", "radicals_formed": "methyl radical ([CH3]) + [CH]1CNc2ocnc21", "bond_dissociation_enthalpy_kj_per_mol": 321.1}
{"bond": "C-H", "radicals_formed": "C[C]1CNc2ocnc21 + hydrogen atom ([H])", "bond_dissociation_enthalpy_kj_per_mol": 357.2}
{"bond": "C-H", "radicals_formed": "CC1[CH]Nc2ocnc21 + hydrogen atom ([H])", "bond_dissociation_enthalpy_kj_per_mol": 389.9}
{"bond": "C-H", "radicals_formed": "[CH2]C1CNc2ocnc21 + hydrogen atom ([H])", "bond_dissociation_enthalpy_kj_per_mol": 427.2}

**C#CCCCCN(C)C**

{"bond": "C-N", "radicals_formed": "C#CCCCC[N]C + methyl radical ([CH3])", "bond_dissociation_enthalpy_kj_per_mol": 325.7}
{"bond": "C-C", "radicals_formed": "C#C[CH2] + [CH2]CCN(C)C", "bond_dissociation_enthalpy_kj_per_mol": 329.7}
{"bond": "C-N", "radicals_formed": "C#CCCC[CH2] + C[N]C", "bond_dissociation_enthalpy_kj_per_mol": 332.4}
{"bond": "C-C", "radicals_formed": "C#CCC[CH2] + [CH2]N(C)C", "bond_dissociation_enthalpy_kj_per_mol": 340.0}
{"bond": "C-H", "radicals_formed": "C#C[CH]CCCN(C)C + hydrogen atom ([H])", "bond_dissociation_enthalpy_kj_per_mol": 373.7}
{"bond": "C-C", "radicals_formed": "C#CC[CH2] + [CH2]CN(C)C", "bond_dissociation_enthalpy_kj_per_mol": 377.1}
{"bond": "C-H", "radicals_formed": "C#CCCC[CH]N(C)C + hydrogen atom ([H])", "bond_dissociation_enthalpy_kj_per_mol": 384.5}
{"bond": "C-H", "radicals_formed": "C#CCCCCN([CH2])C + hydrogen atom ([H])", "bond_dissociation_enthalpy_kj_per_mol": 385.9}
{"bond": "C-H", "radicals_formed": "C#CCC[CH]CN(C)C + hydrogen atom ([H])", "bond_dissociation_enthalpy_kj_per_mol": 412.4}
{"bond": "C-H", "radicals_formed": "C#CC[CH]CCN(C)C + hydrogen atom ([H])", "bond_dissociation_enthalpy_kj_per_mol": 418.9}
{"bond": "C-C", "radicals_formed": "[C]#C + [CH2]CCCN(C)C", "bond_dissociation_enthalpy_kj_per_mol": 525.2}
{"bond": "C-H", "radicals_formed": "[C]#CCCCCN(C)C + hydrogen atom ([H])", "bond_dissociation_enthalpy_kj_per_mol": 554.7}

**COC(=O)CO[N+](=O)[O-]**

{"bond": "N-O", "radicals_formed": "COC(=O)C[O] + O=[N+][O-]", "bond_dissociation_enthalpy_kj_per_mol": 176.5}
{"bond": "C-O", "radicals_formed": "[CH2]C(=O)OC + [O][N+](=O)[O-]", "bond_dissociation_enthalpy_kj_per_mol": 317.0}
{"bond": "C-C", "radicals_formed": "CO[C]=O + [CH2]O[N+](=O)[O-]", "bond_dissociation_enthalpy_kj_per_mol": 378.9}
{"bond": "C-O", "radicals_formed": "methyl radical ([CH3]) + [O]C(=O)CO[N+](=O)[O-]", "bond_dissociation_enthalpy_kj_per_mol": 380.4}
{"bond": "C-H", "radicals_formed": "[CH2]OC(=O)CO[N+](=O)[O-] + hydrogen atom ([H])", "bond_dissociation_enthalpy_kj_per_mol": 419.4}
{"bond": "C-O", "radicals_formed": "methoxy radical (C[O]) + O=[C]CO[N+](=O)[O-]", "bond_dissociation_enthalpy_kj_per_mol": 423.2}

**COC(=O)CC(=O)Br**

{"bond": "C-Br", "radicals_formed": "COC(=O)C[C]=O + bromine atom ([Br])", "bond_dissociation_enthalpy_kj_per_mol": 286.4}
{"bond": "C-C", "radicals_formed": "CO[C]=O + [CH2]C(=O)Br", "bond_dissociation_enthalpy_kj_per_mol": 358.4}
{"bond": "C-O", "radicals_formed": "methyl radical ([CH3]) + [O]C(=O)CC(=O)Br", "bond_dissociation_enthalpy_kj_per_mol": 377.7}
{"bond": "C-H", "radicals_formed": "COC(=O)[CH]C(=O)Br + hydrogen atom ([H])", "bond_dissociation_enthalpy_kj_per_mol": 400.4}
{"bond": "C-H", "radicals_formed": "[CH2]OC(=O)CC(=O)Br + hydrogen atom ([H])", "bond_dissociation_enthalpy_kj_per_mol": 419.3}
{"bond": "C-O", "radicals_formed": "methoxy radical (C[O]) + O=[C]CC(=O)Br", "bond_dissociation_enthalpy_kj_per_mol": 422.5}

**O=[N+]([O-])c1nc(F)co1**

{"bond": "C-N", "radicals_formed": "O=[N+][O-] + Fc1co[c]n1", "bond_dissociation_enthalpy_kj_per_mol": 284.2}
{"bond": "C-H", "radicals_formed": "O=[N+]([O-])c1nc(F)[c]o1 + hydrogen atom ([H])", "bond_dissociation_enthalpy_kj_per_mol": 520.3}
{"bond": "C-F", "radicals_formed": "O=[N+]([O-])c1n[c]co1 + fluorine atom ([F])", "bond_dissociation_enthalpy_kj_per_mol": 539.9}